## Computed proton affinities of CCc1cnco1 (gas phase, 298.15 K, machine-learned potential, ±1.8 kJ/mol)

| ion formed | atom | proton affinity (kJ/mol) |
| --- | --- | --- |
| CCc1c[nH+]co1 | N | 902 |